Calculated bond strengths (gas phase, 298.15 K, some bonds left out, machine-learned potential, ±0.02 eV)

CC(=O)CCC(C=O)N(C)C

{"bond": "C-H", "radicals_formed": "CC(=O)C[CH]C(C=O)N(C)C + [H]", "bond_dissociation_enthalpy_ev": 4.252}
{"bond": "C-H", "radicals_formed": "[CH2]C(=O)CCC(C=O)N(C)C + [H]", "bond_dissociation_enthalpy_ev": 4.178}
{"bond": "C-H", "radicals_formed": "[CH2]N(C)C(C=O)CCC(C)=O + [H]", "bond_dissociation_enthalpy_ev": 3.988}
{"bond": "C-H", "radicals_formed": "CC(=O)[CH]CC(C=O)N(C)C + [H]", "bond_dissociation_enthalpy_ev": 3.948}
{"bond": "C-H", "radicals_formed": "CC(=O)CCC([C]=O)N(C)C + [H]", "bond_dissociation_enthalpy_ev": 3.795}
{"bond": "C-C", "radicals_formed": "[CH2]C(C)=O + [CH2]C(C=O)N(C)C", "bond_dissociation_enthalpy_ev": 3.701}
{"bond": "C-C", "radicals_formed": "[CH3] + CN(C)C(C=O)CC[C]=O", "bond_dissociation_enthalpy_ev": 3.689}
{"bond": "C-C", "radicals_formed": "C[C]=O + [CH2]CC(C=O)N(C)C", "bond_dissociation_enthalpy_ev": 3.687}
{"bond": "C-N", "radicals_formed": "C[N]C(C=O)CCC(C)=O + [CH3]", "bond_dissociation_enthalpy_ev": 3.402}
{"bond": "C-H", "radicals_formed": "CC(=O)CC[C](C=O)N(C)C + [H]", "bond_dissociation_enthalpy_ev": 3.369}
{"bond": "C-C", "radicals_formed": "CC(=O)CC[CH]N(C)C + [CH]=O", "bond_dissociation_enthalpy_ev": 3.251}
{"bond": "C-N", "radicals_formed": "CC(=O)CC[CH]C=O + C[N]C", "bond_dissociation_enthalpy_ev": 2.983}
{"bond": "C-C", "radicals_formed": "[CH2]CC(C)=O + CN(C)[CH]C=O", "bond_dissociation_enthalpy_ev": 2.851}

Fc1ccc(-c2ccn[nH]2)cc1

{"bond": "C-F", "radicals_formed": "[F] + [c]1ccc(-c2ccn[nH]2)cc1", "bond_dissociation_enthalpy_ev": 5.487}
{"bond": "C-C", "radicals_formed": "Fc1cc[c]cc1 + [c]1ccn[nH]1", "bond_dissociation_enthalpy_ev": 5.467}
{"bond": "C-H", "radicals_formed": "Fc1ccc(-c2[c]cn[nH]2)cc1 + [H]", "bond_dissociation_enthalpy_ev": 5.222}
{"bond": "C-H", "radicals_formed": "Fc1ccc(-c2c[c]n[nH]2)cc1 + [H]", "bond_dissociation_enthalpy_ev": 5.089}
{"bond": "C-H", "radicals_formed": "Fc1[c]cc(-c2ccn[nH]2)cc1 + [H]", "bond_dissociation_enthalpy_ev": 5.005}
{"bond": "C-H", "radicals_formed": "Fc1c[c]c(-c2ccn[nH]2)cc1 + [H]", "bond_dissociation_enthalpy_ev": 4.871}
{"bond": "N-H", "radicals_formed": "Fc1ccc(C2=CC=N[N]2)cc1 + [H]", "bond_dissociation_enthalpy_ev": 4.338}

CC(C=Cc1ccc([Si](C)(C)C)c(S(N)(=O)=O)c1)C1CC(Cl)C1

{"bond": "C-C", "radicals_formed": "[CH]=CC(C)C1CC(Cl)C1 + C[Si](C)(C)c1cc[c]cc1S(N)(=O)=O", "bond_dissociation_enthalpy_ev": 5.053}
{"bond": "C-H", "radicals_formed": "CC(C=Cc1[c]c(S(N)(=O)=O)c([Si](C)(C)C)cc1)C1CC(Cl)C1 + [H]", "bond_dissociation_enthalpy_ev": 4.888}
{"bond": "C-H", "radicals_formed": "CC(C=Cc1[c]cc([Si](C)(C)C)c(S(N)(=O)=O)c1)C1CC(Cl)C1 + [H]", "bond_dissociation_enthalpy_ev": 4.848}
{"bond": "C-H", "radicals_formed": "CC(C=Cc1c[c]c([Si](C)(C)C)c(S(N)(=O)=O)c1)C1CC(Cl)C1 + [H]", "bond_dissociation_enthalpy_ev": 4.775}
{"bond": "C-H", "radicals_formed": "CC([C]=Cc1ccc([Si](C)(C)C)c(S(N)(=O)=O)c1)C1CC(Cl)C1 + [H]", "bond_dissociation_enthalpy_ev": 4.670}
{"bond": "N-H", "radicals_formed": "CC(C=Cc1ccc([Si](C)(C)C)c(S([NH])(=O)=O)c1)C1CC(Cl)C1 + [H]", "bond_dissociation_enthalpy_ev": 4.527}
{"bond": "C-Si", "radicals_formed": "CC(C=Cc1cc[c]c(S(N)(=O)=O)c1)C1CC(Cl)C1 + C[Si](C)C", "bond_dissociation_enthalpy_ev": 4.483}
{"bond": "C-H", "radicals_formed": "[CH2]C(C=Cc1ccc([Si](C)(C)C)c(S(N)(=O)=O)c1)C1CC(Cl)C1 + [H]", "bond_dissociation_enthalpy_ev": 4.429}
{"bond": "C-H", "radicals_formed": "[CH2][Si](C)(C)c1ccc(C=CC(C)C2CC(Cl)C2)cc1S(N)(=O)=O + [H]", "bond_dissociation_enthalpy_ev": 4.384}
{"bond": "C-H", "radicals_formed": "CC(C=Cc1ccc([Si](C)(C)C)c(S(N)(=O)=O)c1)C1[CH]C(Cl)C1 + [H]", "bond_dissociation_enthalpy_ev": 4.324}
{"bond": "C-C", "radicals_formed": "C[CH]C1CC(Cl)C1 + [CH]=Cc1ccc([Si](C)(C)C)c(S(N)(=O)=O)c1", "bond_dissociation_enthalpy_ev": 4.306}
{"bond": "C-H", "radicals_formed": "CC(C=Cc1ccc([Si](C)(C)C)c(S(N)(=O)=O)c1)[C]1CC(Cl)C1 + [H]", "bond_dissociation_enthalpy_ev": 4.279}
{"bond": "C-H", "radicals_formed": "CC(C=Cc1ccc([Si](C)(C)C)c(S(N)(=O)=O)c1)C1C[C](Cl)C1 + [H]", "bond_dissociation_enthalpy_ev": 4.209}
{"bond": "C-Si", "radicals_formed": "CC(C=Cc1ccc([Si](C)C)c(S(N)(=O)=O)c1)C1CC(Cl)C1 + [CH3]", "bond_dissociation_enthalpy_ev": 3.905}
{"bond": "C-Cl", "radicals_formed": "CC(C=Cc1ccc([Si](C)(C)C)c(S(N)(=O)=O)c1)C1C[CH]C1 + [Cl]", "bond_dissociation_enthalpy_ev": 3.724}
{"bond": "C-S", "radicals_formed": "CC(C=Cc1c[c]c([Si](C)(C)C)cc1)C1CC(Cl)C1 + N[S](=O)=O", "bond_dissociation_enthalpy_ev": 3.499}
{"bond": "C-H", "radicals_formed": "C[C](C=Cc1ccc([Si](C)(C)C)c(S(N)(=O)=O)c1)C1CC(Cl)C1 + [H]", "bond_dissociation_enthalpy_ev": 3.444}
{"bond": "N-S", "radicals_formed": "CC(C=Cc1ccc([Si](C)(C)C)c([S](=O)=O)c1)C1CC(Cl)C1 + [NH2]", "bond_dissociation_enthalpy_ev": 3.218}
{"bond": "C-C", "radicals_formed": "[CH3] + C[Si](C)(C)c1ccc(C=C[CH]C2CC(Cl)C2)cc1S(N)(=O)=O", "bond_dissociation_enthalpy_ev": 3.077}
{"bond": "C-C", "radicals_formed": "C[CH]C=Cc1ccc([Si](C)(C)C)c(S(N)(=O)=O)c1 + ClC1C[CH]C1", "bond_dissociation_enthalpy_ev": 3.043}